**Electron affinities of radicals (computed, gas phase, 298.15 K, ±1.9 kJ/mol)**

radical: anion; electron affinity (kJ/mol)
[O]Cc1cc[nH]n1: [O-]Cc1cc[nH]n1; 184.3
O=C[CH]CCF: O=C[CH-]CCF; 196.9
[NH]c1ccnc(O)c1: [NH-]c1ccnc(O)c1; 226.2
Nc1ccnc([O])c1: Nc1ccnc([O-])c1; 253.8
OCC1=N[N]C=C1: OCc1cc[n-]n1; 307.5
[O]B(O)Cc1ccsn1: [O-]B(O)Cc1ccsn1; 317.8